Geometry, calculated (gas phase, Å, at the energy minimum):

CN/C(=C/[C@H]1CC[C@H]2N[C@@H]12)[C@H]1CC[C@H](F)[C@@H](CC(C)=O)C1, C17H27FN2O:

48
CN/C(=C/[C@H]1CC[C@H]2N[C@@H]12)[C@H]1CC[C@H](F)[C@@H](CC(C)=O)C1
H 4.3225 -1.2742 3.7294
H 3.6026 0.3365 3.6493
H 0.6145 -3.2575 -3.0826
N 4.9806 -1.1136 0.9033
H -0.4612 0.9033 -2.5998
H 1.7477 -1.0146 2.8325
H 2.8503 -2.1405 2.0476
C 2.6289 -0.2979 0.9543
C -3.6940 0.7968 0.6571
H -0.4812 3.1337 -0.4998
H -3.6240 0.1195 1.5146
C 1.1297 -2.7824 -2.2517
F -3.0564 3.2814 -0.5835
C -0.9178 2.6023 -1.3499
C 4.0858 0.0484 0.7126
C 2.6829 -1.0910 2.2800
C -1.4286 -0.0361 -0.1745
H 5.8451 -0.9411 0.4037
C -4.6061 0.1270 -0.3497
H -4.2152 1.6834 1.0254
H 5.6913 0.5258 2.2011
H 4.3486 0.7830 -0.0359
H 2.1633 -2.6076 -2.5483
N 0.4802 -1.5247 -1.9616
H 1.1356 -3.4675 -1.3965
H 2.5835 -1.9483 -0.4500
H 0.9544 1.7157 -1.9644
H -0.9769 3.3046 -2.1813
C -2.3109 2.1586 -0.9696
C -0.0573 1.3956 -1.7125
C 0.8897 -0.7805 -0.8528
H -2.8253 1.7243 -1.8273
C -0.0070 0.3953 -0.5530
C -2.2934 1.1736 0.1862
C 2.0138 -1.0701 -0.1697
H 0.4054 0.9178 0.3116
H 2.1064 0.6457 1.1246
H -0.5195 -1.5616 -2.0676
O -4.2390 -0.2221 -1.4515
H -1.9079 -0.5660 -0.9994
C -6.0292 -0.0765 0.1055
C 3.8863 -0.5360 3.0569
C 4.8399 -0.0990 1.9713
H -1.3904 -0.7223 0.6753
H -6.5196 0.8944 0.1857
H -6.0559 -0.5344 1.0938
H -1.8104 1.6927 1.0223
H -6.5618 -0.6938 -0.6108

Rotational constants (GHz): 0.523, 0.136, 0.130

CN/C(=C/[C@H]1CC[C@H]2N[C@@H]12)[C@@H]1CC[C@@H](F)[C@@H](CC(C)=O)C1, C17H27FN2O:

48
CN/C(=C/[C@H]1CC[C@H]2N[C@@H]12)[C@@H]1CC[C@@H](F)[C@@H](CC(C)=O)C1
H -1.5175 -1.3180 3.0785
H 2.7194 -1.1645 -2.7674
H -0.1119 -0.2044 -0.1827
C -3.4011 -0.3406 2.5875
H -2.4546 0.4471 -4.4348
H -1.5908 0.5113 -5.9945
H 3.2269 0.1097 1.0459
C 0.2854 0.4272 2.2797
C 0.9659 -0.2798 -0.0338
H -3.9984 -0.2267 1.6804
C 1.3750 -1.7152 -0.3798
C -3.2295 1.0193 3.2270
H -0.4698 1.6352 -2.2941
H 2.7273 0.6264 -0.9020
C -1.5190 0.2246 -4.9503
H 1.3618 1.7214 -0.7653
C -1.8960 1.5436 2.8612
C -0.1821 0.7077 -2.7970
H -4.0886 1.6600 3.3647
F 1.2128 -1.3528 -4.0752
H -1.3457 -0.8485 -4.8661
H -1.3525 0.8374 0.9543
H -0.8578 -0.0724 -2.4473
H 0.5646 0.6350 3.3061
C 1.6392 0.6941 -1.0077
C 1.2448 0.0602 1.4090
N -2.1846 1.1630 4.2514
H 2.5596 -0.2352 3.8657
C -1.1845 0.5267 1.9894
C 1.2807 0.3993 -2.4673
H 2.4515 -1.8318 -0.2335
C 1.0076 -2.0466 -1.8231
H 0.8908 -2.4135 0.3038
C 1.6324 -1.0494 -2.7752
H -1.9255 -1.4498 1.3869
H 1.8841 1.0412 -3.1115
O 0.3304 1.7240 -4.8836
C -0.3852 0.9528 -4.2856
H -0.0774 -2.0286 -1.9467
H -1.6989 2.5958 2.7094
H 4.0907 0.2575 3.1488
C -1.9706 -0.7798 2.2450
N 2.5781 -0.1054 1.7841
H -3.9162 -1.0534 3.2326
H 1.3432 -3.0482 -2.0918
H 2.7462 1.4153 3.2606
C 3.0117 0.3680 3.0793
H -1.7721 0.2609 4.4649

Rotational constants (GHz): 0.422, 0.165, 0.137